Reaction enthalpies from bond strengths, computed (isolated molecules, 298.15 K, bond dissociation enthalpies in kJ/mol, from a machine-learned potential, ±2 kJ/mol)

CCCc1cccc(C)c1 + ClCl -> Cl + CCCc1cc(C)cc(Cl)c1; broken H-C in CCCc1cccc(C)c1 469.9, Cl-Cl in ClCl 242.0; formed H-Cl in Cl 431.1, C-Cl in CCCc1cc(C)cc(Cl)c1 406.3; ΔH 711.9 - 837.4 = -125.5 kJ/mol

CC(=O)Nc1ccccc1C(N)=O + N -> NC(=O)c1ccccc1N + CC(N)=O; broken C-N in CC(=O)Nc1ccccc1C(N)=O 467.1, N-H in N 448.6; formed C-N in NC(=O)c1ccccc1N 442.1, N-H in CC(N)=O 466.9; ΔH 915.7 - 909.0 = 6.7 kJ/mol